# Enthalpies of isomers of C6H4F3NO, computed (gas phase, 298.15 K, from a machine-learned potential, ±0.2 kcal/mol)

isomer                 enthalpy above the lowest of these (kcal/mol)
N#C/C=C\C=C/OC(F)(F)F  0.0
N#C/C=C\C=C\OC(F)(F)F  0.4
N#C/C=C/C=C\OC(F)(F)F  0.7
N#C/C=C/C=C/OC(F)(F)F  0.8